# Conformers of COCC[C@@H]1[C@H](C(C)=O)Cc2[nH]c(Cl)nc2CC[C@H]1C (computed, isolated molecules, atoms numbered as in the SMILES, hydrogens last, ±0.4 kJ/mol)

conformer	shape	energy above the lowest (kJ/mol)
1	C1-O2-C3-C4 177°; O2-C3-C4-C5 80°; C3-C4-C5-C6 -58°; C5-C6-C7-C8 151°	0.00
2	C1-O2-C3-C4 180°; O2-C3-C4-C5 61°; C3-C4-C5-C6 -157°; C5-C6-C7-C8 54°	1.29
3	C1-O2-C3-C4 -179°; O2-C3-C4-C5 66°; C3-C4-C5-C6 -139°; C5-C6-C7-C8 61°	2.77
4	C1-O2-C3-C4 -68°; O2-C3-C4-C5 -44°; C3-C4-C5-C6 -50°; C5-C6-C7-C8 158°	3.69
5	C1-O2-C3-C4 -179°; O2-C3-C4-C5 -178°; C3-C4-C5-C6 -154°; C5-C6-C7-C8 95°	4.41